Reaction energies (computed, isolated molecules, 298.15 K, ±0.5 to 1 kcal/mol):

reaction	ΔH (kcal/mol)
ClC1CCC(c2ccncc2)C1 -> C1=CCC(c2ccncc2)C1 + hydrogen chloride, Cl	14.7
chlorocyclopentane, ClC1CCCC1 + chlorine, ClCl -> ClC1(Cl)CCCC1 + hydrogen chloride, Cl	-28.7
(4-chlorophenyl)cyclopentane, Clc1ccc(C2CCCC2)cc1 + nitric acid, O[N+](=O)[O-] -> O=[N+]([O-])c1cc(C2CCCC2)ccc1Cl + water, O	-24.0
FC(F)(F)C1CCC(Cl)C1 + water, O -> OC1CCC(C(F)(F)F)C1 + hydrogen chloride, Cl	5.1
FC(F)(F)C1CCC(c2ccccc2)C1 + chlorine, ClCl -> FC(F)(F)C1CCC(c2cccc(Cl)c2)C1 + hydrogen chloride, Cl	-29.6
FC(F)(F)OC1CCC(Oc2ccccc2)C1 + nitric acid, O[N+](=O)[O-] -> O=[N+]([O-])c1ccccc1OC1CCC(OC(F)(F)F)C1 + water, O	-25.8
FC1CCC(C2CC2)C1 + hydrogen, [H][H] -> CCCC1CCC(F)C1	-36.2
FC1CCC(Cc2ccccc2)C1 + nitric acid, O[N+](=O)[O-] -> O=[N+]([O-])c1ccccc1CC1CCC(F)C1 + water, O	-28.5